Calculated positions (Å) and forces (eV/Å, ±0.009), a distorted molecule. Atoms in the order of the SMILES, hydrogens last

C=C(C)/C=C(\O)Cc1ccc(OC)cc1

Energy above the relaxed shape: 8.379 eV

atom x y z Fx Fy Fz
C1 1.517 1.920 3.590 2.996 2.079 0.520
C2 0.745 0.995 3.069 -1.717 2.504 -4.395
C3 -0.208 0.131 3.805 7.326 -3.825 -5.106
C4 0.433 1.146 1.539 0.817 -4.300 -0.392
C5 0.416 2.188 0.658 -0.969 -11.706 -1.768
O6 0.456 3.282 1.078 0.563 13.167 3.281
C7 0.113 2.096 -0.838 0.672 1.428 1.595
C8 -0.036 0.718 -1.304 -2.067 -0.638 -1.969
C9 1.100 0.038 -1.844 0.059 -0.081 0.860
C10 1.036 -1.211 -2.348 -3.947 1.205 0.937
C11 -0.355 -1.763 -2.357 24.249 -12.521 -10.146
O12 -0.242 -3.037 -2.901 -3.152 -0.473 0.113
C13 -1.626 -3.791 -2.960 11.732 -5.465 4.718
C14 -1.227 -1.228 -1.940 -22.493 12.527 9.716
C15 -1.328 0.129 -1.435 8.321 -2.322 -1.566
H16 2.233 2.660 2.978 -1.803 -1.866 1.366
H17 1.657 1.897 4.668 0.199 0.361 -0.036
H18 0.072 -0.867 3.360 -1.198 0.519 0.591
H19 0.081 0.139 4.713 1.194 -0.061 6.603
H20 -1.047 0.468 3.570 -7.566 2.120 -1.506
H21 0.383 0.116 1.060 -0.166 1.358 0.503
H22 0.477 3.355 2.035 0.165 -0.184 0.217
H23 0.921 2.746 -1.294 -0.925 -0.952 -0.056
H24 -0.845 2.615 -0.920 0.156 0.214 -0.269
H25 2.064 0.461 -1.682 0.546 0.577 -0.025
H26 1.871 -1.769 -2.555 1.583 -1.293 -0.838
H27 -2.163 -3.392 -3.569 -6.609 4.713 -6.602
H28 -1.856 -3.945 -1.957 -1.186 -0.159 1.333
H29 -1.099 -4.732 -3.375 -1.716 1.103 0.585
H30 -2.151 -1.773 -1.907 -0.728 -0.041 -0.054
H31 -2.123 0.535 -1.048 -4.335 2.009 1.786